Computed bond dissociation enthalpies (gas phase, 298.15 K, from a machine-learned potential, ±0.5 kcal/mol):

CC(=O)CC(Cl)CCN

bond: radicals formed, bond dissociation enthalpy (kcal/mol)
C-C: methyl radical ([CH3]) + NCCC(Cl)C[C]=O, 84.4
C-C: acetyl radical (C[C]=O) + [CH2]C(Cl)CCN, 82.8
C-C: [CH2]C(C)=O + NCC[CH]Cl, 82.1
C-Cl: CC(=O)C[CH]CCN + chlorine atom ([Cl]), 84.2
C-C: CC(=O)C[CH]Cl + [CH2]CN, 89.3
C-C: [CH2]C(Cl)CC(C)=O + [CH2]N, 82.6
C-N: [CH2]CC(Cl)CC(C)=O + amino radical ([NH2]), 85.6
C-H: [CH2]C(=O)CC(Cl)CCN + hydrogen atom ([H]), 96.2
C-H: CC(=O)[CH]C(Cl)CCN + hydrogen atom ([H]), 91.6
C-H: CC(=O)C[C](Cl)CCN + hydrogen atom ([H]), 96.8
C-H: CC(=O)CC(Cl)[CH]CN + hydrogen atom ([H]), 98.4
C-H: CC(=O)CC(Cl)C[CH]N + hydrogen atom ([H]), 90.6
N-H: CC(=O)CC(Cl)CC[NH] + hydrogen atom ([H]), 99.7

O=C(O)CC(O)C(O)[SiH3]

C-O: O=[C]CC(O)C(O)[SiH3] + hydroxyl radical ([OH]), 110.7
C-C: O=[C]O + [CH2]C(O)C(O)[SiH3], 95.3
C-C: [CH2]C(=O)O + O[CH]C(O)[SiH3], 84.8
C-O: O=C(O)C[CH]C(O)[SiH3] + hydroxyl radical ([OH]), 96.7
C-C: O=C(O)C[CH]O + O[CH][SiH3], 79.1
C-O: O=C(O)CC(O)[CH][SiH3] + hydroxyl radical ([OH]), 89.3
C-Si: O=C(O)CC(O)[CH]O + [SiH3], 77.0
O-H: [O]C(=O)CC(O)C(O)[SiH3] + hydrogen atom ([H]), 111.7
C-H: O=C(O)[CH]C(O)C(O)[SiH3] + hydrogen atom ([H]), 96.7
C-H: O=C(O)C[C](O)C(O)[SiH3] + hydrogen atom ([H]), 94.6
O-H: [O]C(CC(=O)O)C(O)[SiH3] + hydrogen atom ([H]), 109.1
C-H: O=C(O)CC(O)[C](O)[SiH3] + hydrogen atom ([H]), 89.1
O-H: [O]C([SiH3])C(O)CC(=O)O + hydrogen atom ([H]), 98.5
Si-H: O=C(O)CC(O)C(O)[SiH2] + hydrogen atom ([H]), 92.6

NC(=O)CNCC(F)(F)F

C-N: amino radical ([NH2]) + O=[C]CNCC(F)(F)F, 100.3
C-C: N[C]=O + [CH2]NCC(F)(F)F, 81.8
C-N: [CH2]C(N)=O + [NH]CC(F)(F)F, 82.4
C-N: [NH]CC(N)=O + [CH2]C(F)(F)F, 84.0
C-C: [CH2]NCC(N)=O + F[C](F)F, 93.1
C-F: NC(=O)CNC[C](F)F + fluorine atom ([F]), 128.1
N-H: [NH]C(=O)CNCC(F)(F)F + hydrogen atom ([H]), 114.3
C-H: NC(=O)[CH]NCC(F)(F)F + hydrogen atom ([H]), 88.0
N-H: NC(=O)C[N]CC(F)(F)F + hydrogen atom ([H]), 95.5
C-H: NC(=O)CN[CH]C(F)(F)F + hydrogen atom ([H]), 93.6

C=CCS(=O)(=O)NCN(C)C

C-C: vinyl radical ([CH]=C) + [CH2]S(=O)(=O)NCN(C)C, 103.6
C-S: allyl radical ([CH2]C=C) + CN(C)CN[S](=O)=O, 60.4
N-S: C=CC[S](=O)=O + CN(C)C[NH], 75.7
C-N: C=CCS([NH])(=O)=O + [CH2]N(C)C, 83.9
C-N: [CH2]NS(=O)(=O)CC=C + C[N]C, 77.5
C-N: C=CCS(=O)(=O)NC[N]C + methyl radical ([CH3]), 81.5
C-H: [CH]=CCS(=O)(=O)NCN(C)C + hydrogen atom ([H]), 112.1
C-H: C=[C]CS(=O)(=O)NCN(C)C + hydrogen atom ([H]), 110.2
C-H: C=C[CH]S(=O)(=O)NCN(C)C + hydrogen atom ([H]), 88.7
N-H: C=CCS(=O)(=O)[N]CN(C)C + hydrogen atom ([H]), 101.8
C-H: C=CCS(=O)(=O)N[CH]N(C)C + hydrogen atom ([H]), 92.7
C-H: [CH2]N(C)CNS(=O)(=O)CC=C + hydrogen atom ([H]), 93.2